Computed conformers (gas phase, atoms numbered as in the SMILES, hydrogens last, ±0.1 kcal/mol)

C=C([SiH3])/C=C\C(C)=O:

{"conformer": "1", "shape": "C1-C2-C4-C5 169°; C4-C5-C6-C7 179°", "relative_energy_kcal_per_mol": 0.00}
{"conformer": "2", "shape": "C1-C2-C4-C5 -69°; C4-C5-C6-C7 -17°", "relative_energy_kcal_per_mol": 3.39}

C=C([SiH3])/C=C/Cl:

{"conformer": "1", "shape": "C1-C2-C4-C5 -180°", "relative_energy_kcal_per_mol": 0.00}
{"conformer": "2", "shape": "C1-C2-C4-C5 -45°", "relative_energy_kcal_per_mol": 2.49}

C=C([SiH3])/C=C/NC(C)=O:

{"conformer": "1", "shape": "C1-C2-C4-C5 -180°; C4-C5-N6-C7 180°; C5-N6-C7-C8 -178°", "relative_energy_kcal_per_mol": 0.00}
{"conformer": "2", "shape": "C1-C2-C4-C5 -180°; C4-C5-N6-C7 -180°; C5-N6-C7-C8 0°", "relative_energy_kcal_per_mol": 1.11}
{"conformer": "3", "shape": "C1-C2-C4-C5 179°; C4-C5-N6-C7 -1°; C5-N6-C7-C8 -178°", "relative_energy_kcal_per_mol": 1.99}
{"conformer": "4", "shape": "C1-C2-C4-C5 -39°; C4-C5-N6-C7 177°; C5-N6-C7-C8 178°", "relative_energy_kcal_per_mol": 2.73}
{"conformer": "5", "shape": "C1-C2-C4-C5 40°; C4-C5-N6-C7 -173°; C5-N6-C7-C8 0°", "relative_energy_kcal_per_mol": 3.96}